Computed tautomeric equilibria (gas phase, 298.15 K, ±0.5 kcal/mol):

tautomer A,tautomer B,ΔH (A to B) (kcal/mol),ΔG (A to B) (kcal/mol),B at equilibrium (%)
CC(=O)NCc1ccncc1,CC(O)=NCc1ccncc1,12.9,13.2,<1
CC(=O)NCc1ccncc1,C=C(O)NCc1ccncc1,24.5,25.2,<1
CCC(O)C(=O)OCC(=O)O,CCC(O)=C(O)OC=C(O)O,51.2,50.5,<1
CCC(O)C(=O)OCC(=O)O,CCC(O)C(=O)OC=C(O)O,25.1,25.6,<1
CCC(O)C(=O)OCC(=O)O,CC=C(O)C(O)OCC(=O)O,22.9,23.4,<1
CCC(O)C(=O)OCC(=O)O,CCC(=O)C(O)OCC(=O)O,12.1,11.8,<1
Oc1cccc(S)c1,OC1=CC(=S)CC=C1,20.6,20.8,<1
Oc1cccc(S)c1,O=C1CC=CC(=S)C1,18.3,18.3,<1
Oc1cccc(S)c1,O=C1C=C(S)C=CC1,15.7,15.4,<1
Oc1cccc(S)c1,OC1=CC=CC(=S)C1,22.1,22.3,<1